Computed bond dissociation enthalpies of O=C(O)C1CCCCC1S (gas phase, 298.15 K, ±0.5 kcal/mol)

| bond | radicals formed | bond dissociation enthalpy (kcal/mol) |
| --- | --- | --- |
| C-S | O=C(O)C1[CH]CCCC1 + [SH] | 75.9 |
| S-H | O=C(O)C1CCCCC1[S] + [H] | 88.2 |
| C-H | O=C(O)[C]1CCCCC1S + [H] | 90.8 |
| C-C | O=[C]O + SC1[CH]CCCC1 | 91.8 |
| C-H | O=C(O)C1CCCC[C]1S + [H] | 95.1 |
| C-H | O=C(O)C1CC[CH]CC1S + [H] | 99.3 |
| C-H | O=C(O)C1[CH]CCCC1S + [H] | 99.9 |
| C-H | O=C(O)C1C[CH]CCC1S + [H] | 99.9 |
| C-H | O=C(O)C1CCC[CH]C1S + [H] | 100.3 |
| C-O | O=[C]C1CCCCC1S + [OH] | 109.9 |
| O-H | [O]C(=O)C1CCCCC1S + [H] | 110.0 |